## Bond strengths of C#Cc1ccc2cccc(S(C)(=O)=O)c2c1, computed (gas phase, 298.15 K, ±3 kJ/mol)

bond,radicals formed,bond dissociation enthalpy (kJ/mol)
C-C,[C]#C + CS(=O)(=O)c1cccc2cc[c]cc12,584
C-H,[C]#Cc1ccc2cccc(S(C)(=O)=O)c2c1 + [H],550
C-H,C#Cc1ccc2cc[c]c(S(C)(=O)=O)c2c1 + [H],480
C-H,C#Cc1[c]cc2cccc(S(C)(=O)=O)c2c1 + [H],478
C-H,C#Cc1[c]c2c(S(C)(=O)=O)cccc2cc1 + [H],477
C-H,C#Cc1ccc2c[c]cc(S(C)(=O)=O)c2c1 + [H],475
C-H,C#Cc1c[c]c2cccc(S(C)(=O)=O)c2c1 + [H],474
C-H,C#Cc1ccc2[c]ccc(S(C)(=O)=O)c2c1 + [H],474
C-H,C#Cc1ccc2cccc(S([CH2])(=O)=O)c2c1 + [H],437
C-S,C#Cc1ccc2ccc[c]c2c1 + C[S](=O)=O,342
C-S,C#Cc1ccc2cccc([S](=O)=O)c2c1 + [CH3],303